**Bond lengths and angles of Cc1ccc(Cl)c(S(=O)(=O)[C@@H]2C[C@@H]3C[C@@H](O)SC[C@@H]3O2)c1, computed (isolated molecules, atoms numbered as in the SMILES, hydrogens last)**

bond: length (Å)
C1-C2: 1.502
C2:C3: 1.395
C3:C4: 1.387
C4:C5: 1.390
C5-Cl6: 1.727
C5:C7: 1.394
C7-S8: 1.774
S8=O9: 1.437
S8=O10: 1.432
S8-C11: 1.808
C11-C12: 1.528
C12-C13: 1.533
C13-C14: 1.529
C14-C15: 1.516
C15-O16: 1.416
C15-S17: 1.821
S17-C18: 1.816
C18-C19: 1.516
C19-O20: 1.436
C7:C21: 1.394
C21:C2: 1.390
O20-C11: 1.404
C19-C13: 1.530

angle: value (degrees)
C1-C2-C3: 121.0
C1-C2-C21: 121.0
C3-C2-C21: 118.0
C2-C3-C4: 121.3
C3-C4-C5: 120.0
C4-C5-Cl6: 117.8
C4-C5-C7: 119.5
Cl6-C5-C7: 122.7
C5-C7-S8: 123.5
C5-C7-C21: 119.7
S8-C7-C21: 116.8
C7-S8-O9: 106.6
C7-S8-O10: 110.2
C7-S8-C11: 103.7